Relaxed molecules, calculated positions (Å). Atoms in the order of the SMILES, hydrogens last

NC[C@@H]1C=CCC[C@@H]1N:

atom x y z
N1 -2.158 0.791 1.780
C2 -2.006 0.416 0.377
C3 -0.592 0.722 -0.113
C4 -0.430 0.259 -1.536
C5 0.681 -0.302 -2.021
C6 1.917 -0.509 -1.195
C7 1.853 0.273 0.113
C8 0.490 0.123 0.790
N9 0.142 -1.258 1.141
H10 -1.706 0.084 2.347
H11 -3.136 0.781 2.034
H12 -2.706 1.005 -0.217
H13 -2.227 -0.640 0.190
H14 -0.472 1.810 -0.075
H15 -1.285 0.390 -2.192
H16 0.704 -0.628 -3.053
H17 2.044 -1.577 -0.995
H18 2.797 -0.212 -1.769
H19 2.643 -0.056 0.791
H20 2.022 1.333 -0.092
H21 0.497 0.691 1.722
H22 0.897 -1.681 1.667
H23 0.030 -1.812 0.300

CP(C)C[C@@](N)(C#N)c1ccco1:

atom x y z
C1 2.664 -1.969 -0.572
P2 1.315 -1.171 0.382
C3 -0.112 -2.111 -0.287
C4 1.208 0.389 -0.618
C5 0.384 1.491 0.076
N6 1.051 1.870 1.311
C7 0.367 2.677 -0.809
N8 0.350 3.596 -1.510
C9 -1.033 1.028 0.287
C10 -1.768 0.788 1.400
C11 -3.032 0.291 0.942
C12 -2.961 0.273 -0.410
O13 -1.746 0.719 -0.830
H14 2.768 -3.002 -0.243
H15 2.462 -1.960 -1.645
H16 3.605 -1.456 -0.380
H17 -0.022 -3.149 0.035
H18 -0.144 -2.080 -1.377
H19 -1.046 -1.718 0.111
H20 2.221 0.773 -0.744
H21 0.789 0.182 -1.603
H22 0.509 2.563 1.813
H23 1.149 1.049 1.899
H24 -1.455 0.936 2.419
H25 -3.876 -0.004 1.539
H26 -3.651 -0.002 -1.184

C=C[C@@H](S/C=C/CN)C(=O)O:

atom x y z
C1 -3.116 -0.394 -0.987
C2 -1.968 -0.596 -0.344
C3 -1.010 -1.678 -0.717
S4 0.543 -1.029 -1.446
C5 1.089 0.044 -0.170
C6 1.630 1.235 -0.439
C7 2.243 2.102 0.613
N8 1.661 3.442 0.548
C9 -0.630 -2.538 0.462
O10 -0.464 -2.134 1.584
O11 -0.466 -3.825 0.111
H12 -3.782 0.405 -0.699
H13 -3.416 -1.019 -1.818
H14 -1.678 0.030 0.489
H15 -1.417 -2.310 -1.505
H16 1.046 -0.343 0.843
H17 1.642 1.615 -1.454
H18 2.140 1.612 1.587
H19 3.313 2.203 0.416
H20 2.129 4.060 1.198
H21 0.688 3.409 0.819
H22 -0.179 -4.291 0.907

C3 [C@@H]: H15, S4, C9 clockwise seen from C2
C5=C6 E: S4 and C7 on opposite sides